Effects of one substituent, computed (gas phase, 298.15 K, machine-learned potential, ±0.03 eV)

**Bond dissociation enthalpy**

substituent: molecule; product; bond dissociation enthalpy (eV)
isopropenyl: C=C(C)C(C=O)Cc1ccc(C#N)cc1; C=C(C)[CH]Cc1ccc(C#N)cc1 + [CH]=O; 3.067
H: N#Cc1ccc(CCC=O)cc1; [CH2]Cc1ccc(C#N)cc1 + [CH]=O; 3.647
methyl: CC(C=O)Cc1ccc(C#N)cc1; C[CH]Cc1ccc(C#N)cc1 + [CH]=O; 3.569
2-thienyl: N#Cc1ccc(CC(C=O)c2cccs2)cc1; N#Cc1ccc(C[CH]c2cccs2)cc1 + [CH]=O; 2.964
chloro: N#Cc1ccc(CC(Cl)C=O)cc1; N#Cc1ccc(C[CH]Cl)cc1 + [CH]=O; 3.446
carboxy: N#Cc1ccc(CC(C=O)C(=O)O)cc1; N#Cc1ccc(C[CH]C(=O)O)cc1 + [CH]=O; 3.248
cyclopropyl: N#Cc1ccc(CC(C=O)C2CC2)cc1; N#Cc1ccc(C[CH]C2CC2)cc1 + [CH]=O; 3.494

substituent: molecule; product; bond dissociation enthalpy (eV)
vinyl: C=Cc1ccc2cccc(C=C)c2c1; C=Cc1[c]c2c(C=C)cccc2cc1 + [H]; 4.860
isopropyl: C=Cc1cccc2ccc(C(C)C)cc12; C=Cc1cccc2ccc(C(C)C)[c]c12 + [H]; 4.838
bromo: C=Cc1cccc2ccc(Br)cc12; C=Cc1cccc2ccc(Br)[c]c12 + [H]; 4.900
ethyl: C=Cc1cccc2ccc(CC)cc12; C=Cc1cccc2ccc(CC)[c]c12 + [H]; 4.841
acetamido: C=Cc1cccc2ccc(NC(C)=O)cc12; C=Cc1cccc2ccc(NC(C)=O)[c]c12 + [H]; 4.858
methyl: C=Cc1cccc2ccc(C)cc12; C=Cc1cccc2ccc(C)[c]c12 + [H]; 4.844
chloro: C=Cc1cccc2ccc(Cl)cc12; C=Cc1cccc2ccc(Cl)[c]c12 + [H]; 4.923
mercapto: C=Cc1cccc2ccc(S)cc12; C=Cc1cccc2ccc(S)[c]c12 + [H]; 4.854
acetoxy: C=Cc1cccc2ccc(OC(C)=O)cc12; C=Cc1cccc2ccc(OC(C)=O)[c]c12 + [H]; 4.860
amino: C=Cc1cccc2ccc(N)cc12; C=Cc1cccc2ccc(N)[c]c12 + [H]; 4.870
trifluoromethyl: C=Cc1cccc2ccc(C(F)(F)F)cc12; C=Cc1cccc2ccc(C(F)(F)F)[c]c12 + [H]; 4.907
methylthio: C=Cc1cccc2ccc(SC)cc12; C=Cc1cccc2ccc(SC)[c]c12 + [H]; 4.828

**Oxime formation with NO**

substituent: molecule; product; reaction enthalpy (eV)
methoxycarbonyl: COC(=O)C(=O)CC(=O)O; COC(=O)C(CC(=O)O)=NO + O; -0.637
difluoromethyl: O=C(O)CC(=O)C(F)F; O=C(O)CC(=NO)C(F)F + O; -0.654
isopropenyl: C=C(C)C(=O)CC(=O)O; C=C(C)C(CC(=O)O)=NO + O; -0.495
ethyl: CCC(=O)CC(=O)O; CCC(CC(=O)O)=NO + O; -0.462
4-fluorophenyl: O=C(O)CC(=O)c1ccc(F)cc1; O=C(O)CC(=NO)c1ccc(F)cc1 + O; -0.422
trifluoromethyl: O=C(O)CC(=O)C(F)(F)F; O=C(O)CC(=NO)C(F)(F)F + O; -0.657
H: O=CCC(=O)O; O=C(O)CC=NO + O; -0.642
4-aminophenyl: Nc1ccc(C(=O)CC(=O)O)cc1; Nc1ccc(C(CC(=O)O)=NO)cc1 + O; -0.268
4-nitrophenyl: O=C(O)CC(=O)c1ccc([N+](=O)[O-])cc1; O=C(O)CC(=NO)c1ccc([N+](=O)[O-])cc1 + O; -0.535
propargyl: C#CCC(=O)CC(=O)O; C#CCC(CC(=O)O)=NO + O; -0.495
cyclobutyl: O=C(O)CC(=O)C1CCC1; O=C(O)CC(=NO)C1CCC1 + O; -0.477
methyl: CC(=O)CC(=O)O; CC(CC(=O)O)=NO + O; -0.504